## Vibrations of CC[C@H]1CC[C@@H]2CN(Cc3nnc(CO)[nH]3)CN[C@@H]2CC1, C15H27N5O (computed, isolated molecules, harmonic)

Vibrational wavenumbers, cm⁻¹: 20, 43, 54, 61, 76, 86, 108, 134, 160, 190, 202, 211, 224, 248, 263, 293, 307, 317, 330, 346, 375, 388, 426, 427, 453, 470, 488, 501, 517, 568, 607, 636, 660, 687, 733, 753, 781, 786, 811, 827, 840, 857, 872, 898, 921, 945, 961, 963, 988, 1006, 1018, 1036, 1043, 1048, 1048, 1059, 1066, 1082, 1091, 1099, 1108, 1110, 1116, 1133, 1146, 1180, 1189, 1200, 1218, 1226, 1245, 1254, 1265, 1273, 1294, 1310, 1314, 1322, 1322, 1327, 1351, 1354, 1356, 1374, 1378, 1379, 1394, 1402, 1405, 1409, 1412, 1414, 1422, 1426, 1438, 1453, 1468, 1475, 1483, 1489, 1491, 1495, 1500, 1506, 1509, 1511, 1513, 1515, 1528, 1558, 1601, 2983, 2990, 3004, 3010, 3012, 3015, 3018, 3021, 3025, 3026, 3040, 3043, 3046, 3051, 3057, 3061, 3066, 3069, 3072, 3085, 3089, 3103, 3116, 3119, 3307, 3487, 3732
Zero-point energy: 11.693 eV
Entropy at 298.15 K (vibrations below 60 cm^-1 counted as 60): 602.0 J/(mol K)
Rotational constants (GHz): 0.430, 0.198, 0.159